**Enthalpies of homolysis of CC(=O)NC1CN(C(F)(F)F)CCO1, computed (gas phase, 298.15 K, ±0.6 kcal/mol)**

bond,radicals formed,enthalpy of homolysis (kcal/mol)
C-C,[CH3] (methyl radical) + O=[C]NC1CN(C(F)(F)F)CCO1,88.8
C-H,CC(=O)N[C]1CN(C(F)(F)F)CCO1 + [H] (hydrogen atom),94.9
C-N,C[C]=O (acetyl radical) + [NH]C1CN(C(F)(F)F)CCO1,95.2
C-H,CC(=O)NC1CN(C(F)(F)F)[CH]CO1 + [H] (hydrogen atom),96.3
C-N,CC(=O)NC1C[N]CCO1 + F[C](F)F,96.3
C-N,CC([NH])=O + FC(F)(F)N1C[CH]OCC1,96.7
C-H,CC(=O)NC1[CH]N(C(F)(F)F)CCO1 + [H] (hydrogen atom),97.5
C-H,CC(=O)NC1CN(C(F)(F)F)C[CH]O1 + [H] (hydrogen atom),98.1
C-H,[CH2]C(=O)NC1CN(C(F)(F)F)CCO1 + [H] (hydrogen atom),98.5
N-H,CC(=O)[N]C1CN(C(F)(F)F)CCO1 + [H] (hydrogen atom),110.5
C-F,CC(=O)NC1CN([C](F)F)CCO1 + [F] (fluorine atom),127.4